Calculated enthalpies of isomers of C14H13F2N3S (gas phase, 298.15 K, ±1.3 kJ/mol)

isomer: relative enthalpy (kJ/mol)
Fc1cccc(N[C@@H](F)[C@H]2CSCc3nnccc32)c1: 0
Fc1cccc(N[C@@H](F)[C@@H]2CSCc3nnccc32)c1: 4